**Effects of one substituent, calculated (isolated molecules, 298.15 K, ±1.9 kJ/mol)**

**Addition of water to the C≡N bond with O**

substituent: molecule | product | reaction enthalpy (kJ/mol)
- silyl: N#CC(N)(N)C[SiH3] | NC(=O)C(N)(N)C[SiH3] | -96
- H: CC(N)(N)C#N | CC(N)(N)C(N)=O | -96
- tert-butyl: CC(C)(C)CC(N)(N)C#N | CC(C)(C)CC(N)(N)C(N)=O | -93
- allyl: C=CCCC(N)(N)C#N | C=CCCC(N)(N)C(N)=O | -92
- ethyl: CCCC(N)(N)C#N | CCCC(N)(N)C(N)=O | -91
- dihydroxyboryl: N#CC(N)(N)CB(O)O | NC(=O)C(N)(N)CB(O)O | -87

**Bond dissociation enthalpy**

substituent: molecule | product | bond dissociation enthalpy (kJ/mol)
- 2-thienyl: c1ccc(-c2cccs2)cc1 | [c]1ccccc1-c1cccs1 + [H] | 470
- 4-aminophenyl: Nc1ccc(-c2ccccc2)cc1 | Nc1ccc(-c2[c]cccc2)cc1 + [H] | 470
- 2-oxopropyl: CC(=O)Cc1ccccc1 | CC(=O)Cc1[c]cccc1 + [H] | 471
- chloromethyl: ClCc1ccccc1 | ClCc1[c]cccc1 + [H] | 473
- difluoromethyl: FC(F)c1ccccc1 | FC(F)c1[c]cccc1 + [H] | 473
- amino: Nc1ccccc1 | Nc1[c]cccc1 + [H] | 473
- oxiranyl: c1ccc(C2CO2)cc1 | [c]1ccccc1C1CO1 + [H] | 476
- peroxycarboxy: O=C(OO)c1ccccc1 | O=C(OO)c1[c]cccc1 + [H] | 477
- bromo: Brc1ccccc1 | Brc1[c]cccc1 + [H] | 477
- trifluoromethyl: FC(F)(F)c1ccccc1 | FC(F)(F)c1[c]cccc1 + [H] | 477
- cyano: N#Cc1ccccc1 | N#Cc1[c]cccc1 + [H] | 479
- phosphonooxy: O=P(O)(O)Oc1ccccc1 | O=P(O)(O)Oc1[c]cccc1 + [H] | 482

substituent: molecule | product | bond dissociation enthalpy (kJ/mol)
- trimethylsilyl: C[Si](C)(C)C(O)(O)CC1CO1 | C[Si](C)(C)[C](O)O + [CH2]C1CO1 | 348
- chloromethyl: OC(O)(CCl)CC1CO1 | O[C](O)CCl + [CH2]C1CO1 | 361
- dimethylamino: CN(C)C(O)(O)CC1CO1 | CN(C)[C](O)O + [CH2]C1CO1 | 362
- amino: NC(O)(O)CC1CO1 | N[C](O)O + [CH2]C1CO1 | 365
- allyl: C=CCC(O)(O)CC1CO1 | C=CC[C](O)O + [CH2]C1CO1 | 369
- H: OC(O)CC1CO1 | O[CH]O + [CH2]C1CO1 | 379
- fluoro: OC(O)(F)CC1CO1 | O[C](O)F + [CH2]C1CO1 | 397